Tautomeric equilibria (computed, isolated molecules, 298.15 K, machine-learned potential, ±2 kJ/mol)

| tautomer A | tautomer B | ΔH (A to B) (kJ/mol) | ΔG (A to B) (kJ/mol) | B at equilibrium (%) |
| --- | --- | --- | --- | --- |
| COC1=CNC(=C(C)C)C=C1 | COc1ccc(C(C)C)nc1 | -107 | -102 | >99 |
| COc1ccc(C(=N)O)nc1 | COc1ccc(C(N)=O)nc1 | -57 | -58 | >99 |